# Acidities (computed, isolated molecules, 298.15 K, ±2 kJ/mol)

## NC(=O)c1ccc(N)s1

ion formed: atom | deprotonation enthalpy (kJ/mol)
[NH-]c1ccc(C(N)=O)s1: N | 1445.3
[NH-]C(=O)c1ccc(N)s1: N | 1483.6

## NCC=C(C1CCC1)C1CC1

[NH-]CC=C(C1CCC1)C1CC1: N | 1643.3

## O=C(O)CCc1ccc(F)cc1

O=C([O-])CCc1ccc(F)cc1: O | 1422.3
O=C(O)[CH-]Cc1ccc(F)cc1: C | 1512.2

## C#CCCC(=O)N(C)CC(=O)O

C#CCCC(=O)N(C)CC(=O)[O-]: O | 1389.4
C#CCCC(=O)N(C)[CH-]C(=O)O: C | 1473.1
[C-]#CCCC(=O)N(C)CC(=O)O: C | 1528.3